Bond dissociation enthalpy by substituent (computed, gas phase, 298.15 K, from a machine-learned potential, ±0.03 eV)

substituent: molecule, product, bond dissociation enthalpy (eV)
methoxymethyl: COCc1ccc(CC(C)=O)cc1, COCc1c[c]c(CC(C)=O)cc1 + [H], 4.877
fluoro: CC(=O)Cc1ccc(F)cc1, CC(=O)Cc1[c]cc(F)cc1 + [H], 4.897
cyanomethyl: CC(=O)Cc1ccc(CC#N)cc1, CC(=O)Cc1[c]cc(CC#N)cc1 + [H], 4.897
methyl: CC(=O)Cc1ccc(C)cc1, CC(=O)Cc1[c]cc(C)cc1 + [H], 4.900
methoxycarbonyl: COC(=O)c1ccc(CC(C)=O)cc1, COC(=O)c1c[c]c(CC(C)=O)cc1 + [H], 4.926

vinyl: C=CCC(O)CC(=O)O, [CH2]C=C + O=C(O)C[CH]O, 3.136
mercapto: O=C(O)CC(O)CS, O=C(O)C[CH]O + [CH2]S, 3.483
acetyl: CC(=O)CC(O)CC(=O)O, [CH2]C(C)=O + O=C(O)C[CH]O, 3.556
chloromethyl: O=C(O)CC(O)CCCl, O=C(O)C[CH]O + [CH2]CCl, 3.760
H: CC(O)CC(=O)O, [CH3] + O=C(O)C[CH]O, 3.791

H: O=C(O)c1ccc2cc[nH]c2c1, O=C(O)c1[c]cc2cc[nH]c2c1 + [H], 4.949
formyl: O=Cc1c[nH]c2cc(C(=O)O)ccc12, O=Cc1c[nH]c2cc(C(=O)O)[c]cc12 + [H], 4.950
mercapto: O=C(O)c1ccc2c(S)c[nH]c2c1, O=C(O)c1[c]cc2c(S)c[nH]c2c1 + [H], 4.952
methoxy: COc1c[nH]c2cc(C(=O)O)ccc12, COc1c[nH]c2cc(C(=O)O)[c]cc12 + [H], 4.956
acetamido: CC(=O)Nc1c[nH]c2cc(C(=O)O)ccc12, CC(=O)Nc1c[nH]c2cc(C(=O)O)[c]cc12 + [H], 4.959